# Computed bond dissociation enthalpy by substituent (isolated molecules, 298.15 K, ±0.4 kcal/mol)

substituent,molecule,product,bond dissociation enthalpy (kcal/mol)
hydroxymethyl,C=CCCCCO,C=C[CH]CCCO + [H],84.4
benzyl,C=CCCCCc1ccccc1,C=C[CH]CCCc1ccccc1 + [H],84.8
acetamido,C=CCCCNC(C)=O,C=C[CH]CCNC(C)=O + [H],84.9
isopropyl,C=CCCCC(C)C,C=C[CH]CCC(C)C + [H],84.9
cyclopropyl,C=CCCCC1CC1,C=C[CH]CCC1CC1 + [H],85.3
cyanomethyl,C=CCCCCC#N,C=C[CH]CCCC#N + [H],85.5
silyl,C=CCCC[SiH3],C=C[CH]CC[SiH3] + [H],85.6
2-hydroxyethyl,C=CCCCCCO,C=C[CH]CCCCO + [H],85.6
carboxymethyl,C=CCCCCC(=O)O,C=C[CH]CCCC(=O)O + [H],85.6
methylsulfonyl,C=CCCCS(C)(=O)=O,C=C[CH]CCS(C)(=O)=O + [H],85.6
acetyl,C=CCCCC(C)=O,C=C[CH]CCC(C)=O + [H],85.6
methylthio,C=CCCCSC,C=C[CH]CCSC + [H],85.7
mercapto,C=CCCCS,C=C[CH]CCS + [H],85.7
carbamoyl,C=CCCCC(N)=O,C=C[CH]CCC(N)=O + [H],85.8
vinyl,C=CCCCC=C,C=C[CH]CCC=C + [H],85.9
methoxy,C=CCCCOC,C=C[CH]CCOC + [H],86.0
chloro,C=CCCCCl,C=C[CH]CCCl + [H],86.4
cyano,C=CCCCC#N,C=C[CH]CCC#N + [H],86.6
nitro,C=CCCC[N+](=O)[O-],C=C[CH]CC[N+](=O)[O-] + [H],86.6
trifluoromethyl,C=CCCCC(F)(F)F,C=C[CH]CCC(F)(F)F + [H],86.7